Calculated electron affinities of radicals (gas phase, 298.15 K, ±0.5 kcal/mol)

| radical | anion | electron affinity (kcal/mol) |
| --- | --- | --- |
| CC(C)COC(=O)N[CH]C(=O)O | CC(C)COC(=O)N[CH-]C(=O)O | 38.3 |
| CCCNC(=O)O[CH]C(=O)O | CCCNC(=O)O[CH-]C(=O)O | 40.3 |
| CC(C)COC(=O)NCC[O] | CC(C)COC(=O)NCC[O-] | 56.6 |
| CC(C)COC(=O)NC[S] | CC(C)COC(=O)NC[S-] | 57.9 |
| CCC[N]C(=O)OC | CCC[N-]C(=O)OC | 60.3 |
| CCC[N]C(=O)OCC | CCC[N-]C(=O)OCC | 61.2 |
| CCC[N]C(=O)OCC(C)(C)C | CCC[N-]C(=O)OCC(C)(C)C | 61.7 |
| CC(C)COC(=O)[N]CC1CC1 | CC(C)COC(=O)[N-]CC1CC1 | 62.2 |
| CC(C)COC(=O)[N]CCc1ccccc1 | CC(C)COC(=O)[N-]CCc1ccccc1 | 65.9 |
| CC(C)COC(=O)[N]CCO | CC(C)COC(=O)[N-]CCO | 69.5 |
| CC(C)COC(=O)[N]CS | CC(C)COC(=O)[N-]CS | 70.6 |
| CC(C)COC(=O)[N]CF | CC(C)COC(=O)[N-]CF | 71.6 |
| CC(C)COC(=O)[N]CC(F)(F)F | CC(C)COC(=O)[N-]CC(F)(F)F | 74.9 |
| CCC[N]C(=O)OCC(=O)O | CCC[N-]C(=O)OCC(=O)O | 81.0 |
| CC(C)COC(=O)[N]CC(=O)O | CC(C)COC(=O)[N-]CC(=O)O | 81.6 |
| CCCNC(=O)OCC([O])=O | CCCNC(=O)OCC(=O)[O-] | 88.9 |